Bond lengths and angles of COC(=O)c1ccc(-c2ccc(C#N)cc2)cc1, calculated (isolated molecules, atoms numbered as in the SMILES, hydrogens last):

bond: length (Å)
C1-O2: 1.432
O2-C3: 1.341
C3=O4: 1.206
C3-C5: 1.486
C5:C6: 1.393
C6:C7: 1.386
C7:C8: 1.398
C8-C9: 1.477
C9:C10: 1.398
C10:C11: 1.386
C11:C12: 1.396
C12-C13: 1.434
C13#N14: 1.158
C12:C15: 1.396
C15:C16: 1.386
C8:C17: 1.397
C17:C18: 1.387
C18:C5: 1.393
C16:C9: 1.398

angle: value (degrees)
C1-O2-C3: 114.2
O2-C3-O4: 123.4
O2-C3-C5: 112.4
O4-C3-C5: 124.2
C3-C5-C6: 117.9
C3-C5-C18: 122.3
C6-C5-C18: 119.8
C5-C6-C7: 120.1
C6-C7-C8: 120.6
C7-C8-C9: 120.7
C7-C8-C17: 118.8
C9-C8-C17: 120.6
C8-C9-C10: 120.7
C8-C9-C16: 120.7